Heats of reaction (calculated, gas phase, 298.15 K, from a machine-learned potential, ±3 kJ/mol)

reaction	heat of reaction (kJ/mol)	ΔG (kJ/mol)
COC(=O)OCC1CO1 + O -> COC(=O)O + OCC1CO1	7.3	3.1
COP(=O)(CC(=O)OCN(C)C)OC + C -> CCP(=O)(OC)OC + CN(C)COC=O	40.0	24.5
CC(=O)Oc1cc2cccc(N)c2[nH]1 + C -> CC + Nc1cccc2cc(OC=O)[nH]c12	44.2	43.5
Cc1ncc(CN)cn1 + O[N+](=O)[O-] -> Cc1ncc(CN)c([N+](=O)[O-])n1 + O	-114.2	-107.3
SCCCC1CC1 + C -> CC1CC1 + CCCS	12.7	2.8
C=CC=C(CC=C)C(=O)c1ccc(N)cc1 + C -> C=CC + C=CC=C(C)C(=O)c1ccc(N)cc1	9.8	-2.2
CC(O)CC(=O)O -> CC(C)O + O=C=O	-18.9	-64.4
Cc1cccc2ccc(C#N)cc12 + ClCl -> Cc1cc(Cl)cc2ccc(C#N)cc12 + Cl	-122.3	-120.3